# Geometry and vibrations of CSC/C=C/C(=O)CO, C6H10O2S (calculated, isolated molecules, Å, at the energy minimum)

Frequencies (harmonic, cm-1): 40, 58, 85, 103, 150, 167, 192, 262, 314, 325, 378, 448, 511, 559, 661, 708, 755, 819, 850, 886, 980, 997, 1009, 1028, 1090, 1130, 1177, 1246, 1251, 1267, 1308, 1332, 1336, 1360, 1465, 1466, 1475, 1491, 1502, 1686, 1734, 3015, 3044, 3048, 3056, 3115, 3134, 3149, 3167, 3174, 3706
Zero-point energy: 402.0 kJ/mol
Entropy at 298.15 K (vibrations below 60 cm^-1 counted as 60): 435.9 J/(mol K)
Rotational constants (GHz): 3.002, 0.524, 0.512

19
CSC/C=C/C(=O)CO C6H10O2S
C 1.819 0.659 -2.213
S 1.616 2.188 -1.287
C -0.125 2.014 -0.809
C -0.301 0.900 0.161
C -0.945 -0.239 -0.126
C -1.081 -1.363 0.813
O -1.700 -2.366 0.504
C -0.440 -1.294 2.187
O -0.698 -2.462 2.909
H 1.160 0.643 -3.078
H 1.631 -0.210 -1.586
H 2.852 0.636 -2.552
H -0.391 2.970 -0.359
H -0.736 1.866 -1.700
H 0.172 1.033 1.127
H -1.413 -0.388 -1.091
H -0.831 -0.421 2.718
H 0.638 -1.149 2.063
H -1.228 -3.017 2.319